Conformers, calculated (isolated molecules, atoms numbered as in the SMILES, hydrogens last, ±0.1 kcal/mol):

CC(=O)[C@H]1CC[C@H](C(=O)O)C1

conformer	shape	energy above the lowest (kcal/mol)
1	C1-C2-C4-C5 86°; C6-C7-C8-O9 -96°; C7-C8-O10-H21 -177°	0.00
2	C1-C2-C4-C5 167°; C6-C7-C8-O9 -103°; C7-C8-O10-H21 -178°	0.19
3	C1-C2-C4-C5 76°; C6-C7-C8-O9 -18°; C7-C8-O10-H21 177°	0.59
4	C1-C2-C4-C5 73°; C6-C7-C8-O9 -63°; C7-C8-O10-H21 -179°	0.61
5	C1-C2-C4-C5 99°; C6-C7-C8-O9 -101°; C7-C8-O10-H21 -177°	0.80

FC(F)(F)OC1=CCC[C@H]1S

conformer	shape	energy above the lowest (kcal/mol)
1	F1-C2-O5-C6 -60°; C2-O5-C6-C7 -1°; C9-C10-S11-H18 169°	0.00
2	F1-C2-O5-C6 -166°; C2-O5-C6-C7 139°; C9-C10-S11-H18 170°	0.94
3	F1-C2-O5-C6 -60°; C2-O5-C6-C7 -1°; C9-C10-S11-H18 -74°	0.98
4	F1-C2-O5-C6 -60°; C2-O5-C6-C7 -3°; C9-C10-S11-H18 57°	0.99
5	F1-C2-O5-C6 -179°; C2-O5-C6-C7 -4°; C9-C10-S11-H18 -63°	1.96